# Effects of one substituent, calculated (isolated molecules)

## Length of the C-C bond

substituent,molecule,length of the C-C bond (Å)
methylsulfonyl,CSc1cccc(CS(C)(=O)=O)c1,1.499
mercapto,CSc1cccc(CS)c1,1.500
propargyl,C#CCCc1cccc(SC)c1,1.503
benzyl,CSc1cccc(CCc2ccccc2)c1,1.503
fluoromethyl,CSc1cccc(CCF)c1,1.504
chloromethyl,CSc1cccc(CCCl)c1,1.505
allyl,C=CCCc1cccc(SC)c1,1.505
carboxymethyl,CSc1cccc(CCC(=O)O)c1,1.506
phenyl,CSc1cccc(Cc2ccccc2)c1,1.513
cyano,CSc1cccc(CC#N)c1,1.515
2-thienyl,CSc1cccc(Cc2cccs2)c1,1.515
4-aminophenyl,CSc1cccc(Cc2ccc(N)cc2)c1,1.517

## Length of the C=O bond

substituent,molecule,length of the C=O bond (Å)
formyl,CC(=O)NC(=O)CC=O,1.208
2-furyl,CC(=O)NC(=O)Cc1ccco1,1.210
propynyl,CC#CCC(=O)NC(C)=O,1.210
H,CC(=O)NC(C)=O,1.210
chloro,CC(=O)NC(=O)CCl,1.211
benzyl,CC(=O)NC(=O)CCc1ccccc1,1.212

substituent,molecule,length of the C=O bond (Å)
trifluoromethoxy,O=C(Br)COC(F)(F)F,1.176
propynyl,CC#CCC(=O)Br,1.177
acetoxy,CC(=O)OCC(=O)Br,1.178
dimethylamino,CN(C)CC(=O)Br,1.178
methoxycarbonyl,COC(=O)CC(=O)Br,1.180
4-chlorophenyl,O=C(Br)Cc1ccc(Cl)cc1,1.181
phenyl,O=C(Br)Cc1ccccc1,1.181
4-fluorophenyl,O=C(Br)Cc1ccc(F)cc1,1.181
propargyl,C#CCCC(=O)Br,1.182
carboxymethyl,O=C(O)CCC(=O)Br,1.182
carbamoyl,NC(=O)CC(=O)Br,1.186
dihydroxyboryl,O=C(Br)CB(O)O,1.189